Heats of reaction (computed, isolated molecules, 298.15 K, machine-learned potential, ±2 kJ/mol):

reaction                                         type                                                 reaction enthalpy (kJ/mol)
CSC(C)CCO → CSC(C)CC=O + [H][H]                  loss of hydrogen from the alcohol                    75.5
CSC(C)CCO + C → CC + CSCCCO                      exchange of groups with methane                      17.8
CSC(C)CCO + ClCl → CSC(C)C(Cl)CO + Cl            chlorination of a saturated carbon                   -124.7
CSC(C)CCO + ClCl → CSC(C)(Cl)CCO + Cl            chlorination of a saturated carbon                   -126.4
CSC(C)CCO + OO → CC(CCO)S(C)=O + O               oxidation of the sulfur atom with hydrogen peroxide  -229.9
CSC(C)CCO → C=CC(C)SC + O                        loss of water                                        35.1
CSC(C)CCO + C → CCO + CSC(C)C                    exchange of groups with methane                      15.8
CSC(C)CF + ClCl → CC(CF)SCCl + Cl                chlorination of a saturated carbon                   -113.8
CSC(C)CF + C → CC + CSCCF                        exchange of groups with methane                      20.9
CSC(C)CF + OO → CC(CF)S(C)=O + O                 oxidation of the sulfur atom with hydrogen peroxide  -216.1
CSC(C)CF + ClCl → CSC(CF)CCl + Cl                chlorination of a saturated carbon                   -113.4
CSC(C)CF + C → CCF + CCSC                        exchange of groups with methane                      17.0
CSC(C)CNC(C)=O + OO → CC(=O)NCC(C)S(C)=O + O     oxidation of the sulfur atom with hydrogen peroxide  -225.1
CSC(C)CNC(C)=O + C → CC + CSC(C)CNC=O            exchange of groups with methane                      38.6
CSC(C)CNC(C)=O + O → CC(=O)O + CSC(C)CN          hydrolysis of the C(=O)-N bond                       27.7
CSC(C)CNC(C)=O + ClCl → CC(=O)NCC(C)SCCl + Cl    chlorination of a saturated carbon                   -113.8
CSC(C)CNC(C)=O + ClCl → CSC(C)C(Cl)NC(C)=O + Cl  chlorination of a saturated carbon                   -129.4